Computed positions (Å), a relaxed molecule. Atoms in the order of the SMILES, hydrogens last

O=[N+]([O-])[C@H]1N[C@H]1c1ccncc1:

atom  x (Å)   y (Å)   z (Å)
O1    -1.246  -2.171  -1.963
N2    -1.474  -1.561  -0.932
O3    -1.321  -1.987  0.202
C4    -1.955  -0.175  -1.096
N5    -2.340  0.550   0.085
C6    -1.063  0.883   -0.556
C7    0.247   0.553   0.069
C8    0.431   0.601   1.445
C9    1.693   0.325   1.960
N10   2.750   0.013   1.209
C11   2.559   -0.034  -0.112
C12   1.342   0.229   -0.726
H13   -2.522  -0.076  -2.006
H14   -2.167  -0.057  0.884
H15   -1.086  1.824   -1.091
H16   -0.384  0.851   2.109
H17   1.861   0.359   3.029
H18   3.423   -0.296  -0.708
H19   1.250   0.169   -1.802